Effects of one substituent (computed, gas phase, 298.15 K, machine-learned potential, ±0.5 kcal/mol):

**Bond dissociation enthalpy**

| substituent | molecule | product | bond dissociation enthalpy (kcal/mol) |
| --- | --- | --- | --- |
| H | CC(=O)C[Si](C)(C)C | CC(=O)[CH][Si](C)(C)C + [H] | 94.8 |
| 2-thienyl | C[Si](C)(C)CC(=O)Cc1cccs1 | C[Si](C)(C)[CH]C(=O)Cc1cccs1 + [H] | 94.8 |
| hydroxymethyl | C[Si](C)(C)CC(=O)CCO | C[Si](C)(C)[CH]C(=O)CCO + [H] | 95.2 |
| methoxycarbonyl | COC(=O)CC(=O)C[Si](C)(C)C | COC(=O)CC(=O)[CH][Si](C)(C)C + [H] | 95.2 |
| ethyl | CCCC(=O)C[Si](C)(C)C | CCCC(=O)[CH][Si](C)(C)C + [H] | 95.3 |
| cyanomethyl | C[Si](C)(C)CC(=O)CCC#N | C[Si](C)(C)[CH]C(=O)CCC#N + [H] | 95.4 |
| carbamoyl | C[Si](C)(C)CC(=O)CC(N)=O | C[Si](C)(C)[CH]C(=O)CC(N)=O + [H] | 95.9 |

| substituent | molecule | product | bond dissociation enthalpy (kcal/mol) |
| --- | --- | --- | --- |
| 2-thienyl | O=C(O)C(Cc1cccs1)C(F)(F)F | O=C(O)[CH]C(F)(F)F + [CH2]c1cccs1 | 74.5 |
| 4-cyanophenyl | N#Cc1ccc(CC(C(=O)O)C(F)(F)F)cc1 | [CH2]c1ccc(C#N)cc1 + O=C(O)[CH]C(F)(F)F | 76.2 |
| 4-aminophenyl | Nc1ccc(CC(C(=O)O)C(F)(F)F)cc1 | [CH2]c1ccc(N)cc1 + O=C(O)[CH]C(F)(F)F | 76.9 |
| chloromethyl | O=C(O)C(CCCl)C(F)(F)F | O=C(O)[CH]C(F)(F)F + [CH2]CCl | 88.7 |
| H | CC(C(=O)O)C(F)(F)F | [CH3] + O=C(O)[CH]C(F)(F)F | 89.5 |
| hydroxymethyl | O=C(O)C(CCO)C(F)(F)F | O=C(O)[CH]C(F)(F)F + [CH2]CO | 90.2 |
| methoxymethyl | COCCC(C(=O)O)C(F)(F)F | [CH2]COC + O=C(O)[CH]C(F)(F)F | 90.6 |

**Oxime formation with NO**

| substituent | molecule | product | reaction enthalpy (kcal/mol) |
| --- | --- | --- | --- |
| carbamoyl | NC(=O)CC(=O)CCl | NC(=O)CC(CCl)=NO + O | -13.7 |
| trifluoromethyl | O=C(CCl)CC(F)(F)F | ON=C(CCl)CC(F)(F)F + O | -13.0 |
| vinyl | C=CCC(=O)CCl | C=CCC(CCl)=NO + O | -12.8 |
| methoxy | COCC(=O)CCl | COCC(CCl)=NO + O | -12.7 |
| phenyl | O=C(CCl)Cc1ccccc1 | ON=C(CCl)Cc1ccccc1 + O | -12.4 |
| cyclopropyl | O=C(CCl)CC1CC1 | ON=C(CCl)CC1CC1 + O | -12.4 |
| acetamido | CC(=O)NCC(=O)CCl | CC(=O)NCC(CCl)=NO + O | -12.1 |
| isopropyl | CC(C)CC(=O)CCl | CC(C)CC(CCl)=NO + O | -11.9 |
| ethyl | CCCC(=O)CCl | CCCC(CCl)=NO + O | -11.8 |
| dihydroxyboryl | O=C(CCl)CB(O)O | ON=C(CCl)CB(O)O + O | -11.7 |
| methylthio | CSCC(=O)CCl | CSCC(CCl)=NO + O | -11.7 |
| acetoxy | CC(=O)OCC(=O)CCl | CC(=O)OCC(CCl)=NO + O | -11.3 |